Calculated positions (nm), relaxed molecules. Atoms in the order of the SMILES, hydrogens last

{"atoms": ["C", "C", "C", "C", "C", "O", "C", "C", "O", "O", "O", "H", "H", "H", "H", "H", "H", "H", "H", "H", "H", "H", "H"],
 "positions": [[-0.1101, 0.2772, -0.0544], [-0.032, 0.1531, -0.0957], [-0.1212, 0.0561, -0.1724], [0.0275, 0.086, 0.0273], [0.1282, -0.0218, -0.0028], [0.1797, -0.0378, -0.1108], [0.1667, -0.1132, 0.114], [0.0621, -0.2193, 0.1314], [-0.0551, -0.202, 0.1549], [0.1153, -0.3415, 0.1158], [0.0145, -0.4427, 0.1315], [-0.192, 0.2504, 0.0126], [-0.1532, 0.3267, -0.1414], [-0.0464, 0.3491, -0.0027], [0.0506, 0.1831, -0.1607], [-0.1624, 0.1038, -0.2611], [-0.0658, -0.0321, -0.2042], [-0.2045, 0.0239, -0.1097], [0.0798, 0.159, 0.0901], [-0.0509, 0.0431, 0.0904], [0.2632, -0.1585, 0.0933], [0.1703, -0.056, 0.2067], [-0.0642, -0.3866, 0.148]]}

Bonds of each atom but hydrogen, with their lengths:
C1: C2 0.1523, H12 0.1092, H13 0.1090, H14 0.1091
C2: C1 0.1523, C3 0.1525, C4 0.1522, H15 0.1093
C3: C2 0.1525, H16 0.1088, H17 0.1089, H18 0.1091
C4: C2 0.1522, C5 0.1506, H19 0.1096, H20 0.1094
C5: C4 0.1506, O6 0.1207, C7 0.1532
O6: C5 0.1207
C7: C5 0.1532, C8 0.1500, H21 0.1086, H22 0.1090
C8: C7 0.1500, O9 0.1208, O10 0.1342
O9: C8 0.1208
O10: C8 0.1342, O11 0.1437
O11: O10 0.1437, H23 0.0980

Double bonds: C5=O6, C8=O9

SMILES: CC(C)CC(=O)CC(=O)OO


{"atoms": ["N", "C", "C", "O", "C", "O", "C", "F", "F", "F", "C", "C", "C", "H", "H", "H", "H", "H", "H", "H", "H"],
 "positions": [[-0.059, 0.303, 0.0548], [-0.0446, 0.1933, 0.0213], [-0.0265, 0.0519, -0.0202], [0.0152, 0.0459, -0.1545], [0.0762, -0.0146, 0.0702], [0.2005, 0.0524, 0.0459], [0.3046, 0.0079, 0.1182], [0.3281, -0.1221, 0.0979], [0.4116, 0.076, 0.0825], [0.2856, 0.0236, 0.2492], [-0.1585, -0.0209, -0.007], [-0.1828, -0.1446, -0.0885], [-0.2572, -0.0176, -0.1195], [0.104, 0.083, -0.1595], [0.0843, -0.1193, 0.0421], [0.048, -0.0047, 0.175], [-0.1986, -0.0184, 0.0934], [-0.2362, -0.2254, -0.0412], [-0.1056, -0.1736, -0.158], [-0.2278, 0.0353, -0.2088], [-0.3615, -0.0114, -0.0932]]}

Bonds of each atom but hydrogen, with their lengths:
N1: C2 0.1156
C2: N1 0.1156, C3 0.1485
C3: C2 0.1485, O4 0.1408, C5 0.1521, C11 0.1513
O4: C3 0.1408, H14 0.0964
C5: C3 0.1521, O6 0.1433, H15 0.1087, H16 0.1090
O6: C5 0.1433, C7 0.1343
C7: O6 0.1343, F8 0.1337, F9 0.1318, F10 0.1333
F8: C7 0.1337
F9: C7 0.1318
F10: C7 0.1333
C11: C3 0.1513, C12 0.1501, C13 0.1497, H17 0.1081
C12: C11 0.1501, C13 0.1504, H18 0.1078, H19 0.1078
C13: C11 0.1497, C12 0.1504, H20 0.1079, H21 0.1077

Triple bond: N1#C2

SMILES: N#C[C@@](O)(COC(F)(F)F)C1CC1


{"atoms": ["F", "C", "C", "C", "C", "C", "C", "Cl", "H", "H", "H", "H", "H", "H", "H", "H"],
 "positions": [[-0.2537, 0.2242, -0.0846], [-0.2724, 0.1604, 0.0365], [-0.1596, 0.0681, 0.067], [-0.0543, 0.0486, -0.013], [0.0538, -0.0427, 0.0192], [0.1601, -0.0624, -0.0598], [0.2707, -0.1548, -0.0245], [0.2821, -0.2892, -0.1437], [-0.3669, 0.1058, 0.0308], [-0.2818, 0.2373, 0.1133], [-0.1672, 0.0148, 0.1611], [-0.0483, 0.1026, -0.1067], [0.0465, -0.0971, 0.1129], [0.1681, -0.0099, -0.1543], [0.3676, -0.1057, -0.027], [0.2554, -0.2004, 0.0728]]}

Bonds of each atom but hydrogen, with their lengths:
F1: C2 0.1381
C2: F1 0.1381, C3 0.1489, H9 0.1093, H10 0.1091
C3: C2 0.1489, C4 0.1337, H11 0.1084
C4: C3 0.1337, C5 0.1451, H12 0.1083
C5: C4 0.1451, C6 0.1339, H13 0.1086
C6: C5 0.1339, C7 0.1484, H14 0.1084
C7: C6 0.1484, Cl8 0.1800, H15 0.1087, H16 0.1085
Cl8: C7 0.1800

Double bonds: C3=C4, C5=C6

SMILES: FC/C=C/C=C/CCl